Enthalpies of isomers (computed, gas phase, 298.15 K):

**C13H24N4O (±0.3 kcal/mol)**

| isomer | enthalpy above the lowest of these (kcal/mol) |
| --- | --- |
| CO[C@H]1CCCC[C@@H](CCn2ccnn2)[C@H]1CN | 0.0 |
| CO[C@H]1CCCC[C@@H](CCn2ccnn2)[C@@H]1CN | 0.5 |
| CO[C@H]1CCCC[C@H](CCn2ccnn2)[C@H]1CN | 2.2 |
| CO[C@H]1CCCC[C@H](CCn2ccnn2)[C@@H]1CN | 2.3 |

**C6H9NO2S (±0.2 kcal/mol)**

| isomer | enthalpy above the lowest of these (kcal/mol) |
| --- | --- |
| C=C[C@H](S)N/C=C\C(=O)O | 0.0 |
| C=C[C@H](S)N/C=C/C(=O)O | 2.9 |

**C14H13N3O4S (±0.9 kcal/mol)**

| isomer | enthalpy above the lowest of these (kcal/mol) |
| --- | --- |
| COC(=O)[C@H]1Cc2cccc(C(=O)Oc3ncsn3)c2CN1 | 0.0 |
| Cc1ccc(C[C@H](O)S(=O)(=O)c2c(O)cncc2C#N)cn1 | 23.8 |
| O=C(/C=C/c1nnoc1C(=O)NCCO)Sc1ccccc1 | 48.2 |

**C6H11NS (±0.18 kcal/mol)**

| isomer | enthalpy above the lowest of these (kcal/mol) |
| --- | --- |
| C=C/C=C/N(C)CS | 0.0 |
| C=C/C=C\N(C)CS | 4.5 |

**C13H18N2O4S (±0.3 kcal/mol)**

| isomer | enthalpy above the lowest of these (kcal/mol) |
| --- | --- |
| C=C[C@H]1SC(OC)(OC)N[C@@H]1C(=O)Cc1oncc1C | 0.0 |
| C=C[C@H]1SC(OC)(OC)N[C@H]1C(=O)Cc1oncc1C | 0.5 |

**C7H12OS (±0.19 kcal/mol)**

| isomer | enthalpy above the lowest of these (kcal/mol) |
| --- | --- |
| CC(C)C1=C[C@H]1[S@@](C)=O | 0.0 |
| CC(C)C1=C[C@H]1[S@](C)=O | 0.1 |